Weakest bonds of unstable molecules (calculated, gas phase, 298.15 K, ±0.5 kcal/mol)

molecule                      weakest bond  bond dissociation enthalpy (kcal/mol)
COC(=O)CC=CO[N+](=O)[O-]      N-O           13.4
COOCCC(C)(C)C                 O-O           38.0
CC(=O)OOC(=O)COC(F)(F)F       O-O           35.8
COC1CCCC(C(=O)OO)C1           O-O           45.9
O=CCC(=O)OO[N+](=O)[O-]       N-O           28.4
CC(C)(C)CC(=O)OO[N+](=O)[O-]  N-O           29.2